**Effects of one substituent (computed, gas phase, 298.15 K, ±0.5 kcal/mol)**

**Bond dissociation enthalpy**

substituent,molecule,product,bond dissociation enthalpy (kcal/mol)
tert-butyl,CC(C)(C)C(S)NC(=O)c1ccccc1,CC(C)(C)C(S)[N]C(=O)c1ccccc1 + [H],103.2
isopropyl,CC(C)C(S)NC(=O)c1ccccc1,CC(C)C(S)[N]C(=O)c1ccccc1 + [H],103.9
amino,NC(S)NC(=O)c1ccccc1,NC(S)[N]C(=O)c1ccccc1 + [H],104.0
methoxy,COC(S)NC(=O)c1ccccc1,COC(S)[N]C(=O)c1ccccc1 + [H],104.4
methylthio,CSC(S)NC(=O)c1ccccc1,CSC(S)[N]C(=O)c1ccccc1 + [H],104.6
cyclopropyl,O=C(NC(S)C1CC1)c1ccccc1,O=C([N]C(S)C1CC1)c1ccccc1 + [H],104.7
phenyl,O=C(NC(S)c1ccccc1)c1ccccc1,O=C([N]C(S)c1ccccc1)c1ccccc1 + [H],104.7
benzyl,O=C(NC(S)Cc1ccccc1)c1ccccc1,O=C([N]C(S)Cc1ccccc1)c1ccccc1 + [H],104.8
hydroxy,O=C(NC(O)S)c1ccccc1,O=C([N]C(O)S)c1ccccc1 + [H],104.9
ethyl,CCC(S)NC(=O)c1ccccc1,CCC(S)[N]C(=O)c1ccccc1 + [H],105.1
vinyl,C=CC(S)NC(=O)c1ccccc1,C=CC(S)[N]C(=O)c1ccccc1 + [H],105.1
methyl,CC(S)NC(=O)c1ccccc1,CC(S)[N]C(=O)c1ccccc1 + [H],105.1
trifluoromethyl,O=C(NC(S)C(F)(F)F)c1ccccc1,O=C([N]C(S)C(F)(F)F)c1ccccc1 + [H],105.2
mercapto,O=C(NC(S)S)c1ccccc1,O=C([N]C(S)S)c1ccccc1 + [H],105.3
hydroxymethyl,O=C(NC(S)CO)c1ccccc1,O=C([N]C(S)CO)c1ccccc1 + [H],105.4
fluoro,O=C(NC(F)S)c1ccccc1,O=C([N]C(F)S)c1ccccc1 + [H],105.6
chloro,O=C(NC(S)Cl)c1ccccc1,O=C([N]C(S)Cl)c1ccccc1 + [H],105.9
H,O=C(NCS)c1ccccc1,O=C([N]CS)c1ccccc1 + [H],106.0
acetamido,CC(=O)NC(S)NC(=O)c1ccccc1,CC(=O)NC(S)[N]C(=O)c1ccccc1 + [H],106.1
bromo,O=C(NC(S)Br)c1ccccc1,O=C([N]C(S)Br)c1ccccc1 + [H],106.4
methylsulfonyl,CS(=O)(=O)C(S)NC(=O)c1ccccc1,CS(=O)(=O)C(S)[N]C(=O)c1ccccc1 + [H],106.5
ethynyl,C#CC(S)NC(=O)c1ccccc1,C#CC(S)[N]C(=O)c1ccccc1 + [H],106.7
acetoxy,CC(=O)OC(S)NC(=O)c1ccccc1,CC(=O)OC(S)[N]C(=O)c1ccccc1 + [H],106.7
cyano,N#CC(S)NC(=O)c1ccccc1,N#CC(S)[N]C(=O)c1ccccc1 + [H],106.8
acetyl,CC(=O)C(S)NC(=O)c1ccccc1,CC(=O)C(S)[N]C(=O)c1ccccc1 + [H],107.5
aminomethyl,NCC(S)NC(=O)c1ccccc1,NCC(S)[N]C(=O)c1ccccc1 + [H],107.7
carbamoyl,NC(=O)C(S)NC(=O)c1ccccc1,NC(=O)C(S)[N]C(=O)c1ccccc1 + [H],107.8
methoxycarbonyl,COC(=O)C(S)NC(=O)c1ccccc1,COC(=O)C(S)[N]C(=O)c1ccccc1 + [H],108.1
nitro,O=C(NC(S)[N+](=O)[O-])c1ccccc1,O=C([N]C(S)[N+](=O)[O-])c1ccccc1 + [H],108.4
formyl,O=CC(S)NC(=O)c1ccccc1,O=CC(S)[N]C(=O)c1ccccc1 + [H],109.0
carboxy,O=C(NC(S)C(=O)O)c1ccccc1,O=C([N]C(S)C(=O)O)c1ccccc1 + [H],109.6

substituent,molecule,product,bond dissociation enthalpy (kcal/mol)
cyano,N#CC(O)C(=O)CO,[CH2]C(=O)C(O)C#N + [OH],87.2
trifluoromethyl,O=C(CO)C(O)C(F)(F)F,[CH2]C(=O)C(O)C(F)(F)F + [OH],87.3
fluoro,O=C(CO)C(O)F,[CH2]C(=O)C(O)F + [OH],87.5
chloro,O=C(CO)C(O)Cl,[CH2]C(=O)C(O)Cl + [OH],87.6
methylthio,CSC(O)C(=O)CO,[CH2]C(=O)C(O)SC + [OH],87.8
mercapto,O=C(CO)C(O)S,[CH2]C(=O)C(O)S + [OH],87.9
difluoromethyl,O=C(CO)C(O)C(F)F,[CH2]C(=O)C(O)C(F)F + [OH],87.9
phenoxy,O=C(CO)C(O)Oc1ccccc1,[CH2]C(=O)C(O)Oc1ccccc1 + [OH],87.9
ethynyl,C#CC(O)C(=O)CO,C#CC(O)C([CH2])=O + [OH],88.0
4-cyanophenyl,N#Cc1ccc(C(O)C(=O)CO)cc1,[CH2]C(=O)C(O)c1ccc(C#N)cc1 + [OH],88.2
hydroxy,O=C(CO)C(O)O,[CH2]C(=O)C(O)O + [OH],88.2
amino,NC(O)C(=O)CO,[CH2]C(=O)C(N)O + [OH],88.3
acetamido,CC(=O)NC(O)C(=O)CO,[CH2]C(=O)C(O)NC(C)=O + [OH],88.3
methoxy,COC(O)C(=O)CO,[CH2]C(=O)C(O)OC + [OH],88.3
propargyl,C#CCC(O)C(=O)CO,C#CCC(O)C([CH2])=O + [OH],88.3
propynyl,CC#CC(O)C(=O)CO,[CH2]C(=O)C(O)C#CC + [OH],88.3
4-pyridyl,O=C(CO)C(O)c1ccncc1,[CH2]C(=O)C(O)c1ccncc1 + [OH],88.3
chloromethyl,O=C(CO)C(O)CCl,[CH2]C(=O)C(O)CCl + [OH],88.4
4-(trifluoromethyl)phenyl,O=C(CO)C(O)c1ccc(C(F)(F)F)cc1,[CH2]C(=O)C(O)c1ccc(C(F)(F)F)cc1 + [OH],88.4
formyl,O=CC(O)C(=O)CO,[CH2]C(=O)C(O)C=O + [OH],88.4
vinyl,C=CC(O)C(=O)CO,[CH2]C(=O)C(O)C=C + [OH],88.5
acetoxy,CC(=O)OC(O)C(=O)CO,[CH2]C(=O)C(O)OC(C)=O + [OH],88.5
dimethylphosphino,CP(C)C(O)C(=O)CO,[CH2]C(=O)C(O)P(C)C + [OH],88.5
4-chlorophenyl,O=C(CO)C(O)c1ccc(Cl)cc1,[CH2]C(=O)C(O)c1ccc(Cl)cc1 + [OH],88.5
dihydroxyboryl,O=C(CO)C(O)B(O)O,[CH2]C(=O)C(O)B(O)O + [OH],88.6
H,O=C(CO)CO,[CH2]C(=O)CO + [OH],88.6
4-fluorophenyl,O=C(CO)C(O)c1ccc(F)cc1,[CH2]C(=O)C(O)c1ccc(F)cc1 + [OH],88.6
methoxycarbonyl,COC(=O)C(O)C(=O)CO,[CH2]C(=O)C(O)C(=O)OC + [OH],88.6
silyl,O=C(CO)C(O)[SiH3],[CH2]C(=O)C(O)[SiH3] + [OH],88.6
methoxymethyl,COCC(O)C(=O)CO,[CH2]C(=O)C(O)COC + [OH],88.7
acetyl,CC(=O)C(O)C(=O)CO,[CH2]C(=O)C(O)C(C)=O + [OH],88.8
trimethylsilyl,C[Si](C)(C)C(O)C(=O)CO,[CH2]C(=O)C(O)[Si](C)(C)C + [OH],88.8
cyclobutyl,O=C(CO)C(O)C1CCC1,[CH2]C(=O)C(O)C1CCC1 + [OH],88.8
isopropyl,CC(C)C(O)C(=O)CO,[CH2]C(=O)C(O)C(C)C + [OH],88.9
methylsulfonyl,CS(=O)(=O)C(O)C(=O)CO,[CH2]C(=O)C(O)S(C)(=O)=O + [OH],89.0
hydroxymethyl,O=C(CO)C(O)CO,[CH2]C(=O)C(O)CO + [OH],89.0
carboxy,O=C(O)C(O)C(=O)CO,[CH2]C(=O)C(O)C(=O)O + [OH],89.2
carboxymethyl,O=C(O)CC(O)C(=O)CO,[CH2]C(=O)C(O)CC(=O)O + [OH],89.2
2-oxopropyl,CC(=O)CC(O)C(=O)CO,[CH2]C(=O)C(O)CC(C)=O + [OH],89.4
2-hydroxyethyl,O=C(CO)C(O)CCO,[CH2]C(=O)C(O)CCO + [OH],89.7

**Deprotonation enthalpy**

substituent,molecule,product,deprotonation enthalpy (kcal/mol)
nitro,CC(O)C[N+](=O)[O-],CC(O)[CH-][N+](=O)[O-],347.1
azidocarbonyl,CC(O)CC(=O)N=[N+]=[N-],CC(O)[CH-]C(=O)N=[N+]=[N-],349.4
peroxycarboxy,CC(O)CC(=O)OO,CC(O)[CH-]C(=O)OO,352.6
formyl,CC(O)CC=O,CC(O)[CH-]C=O,355.2
acetyl,CC(=O)CC(C)O,CC(=O)[CH-]C(C)O,357.8
methylsulfonyl,CC(O)CS(C)(=O)=O,CC(O)[CH-]S(C)(=O)=O,360.9
carboxy,CC(O)CC(=O)O,CC(O)[CH-]C(=O)O,361.4
methoxycarbonyl,COC(=O)CC(C)O,COC(=O)[CH-]C(C)O,364.6
cyano,CC(O)CC#N,CC(O)[CH-]C#N,364.7
carbamoyl,CC(O)CC(N)=O,CC(O)[CH-]C(N)=O,367.2